Bond lengths and angles (calculated, isolated molecules, atoms numbered as in the SMILES, hydrogens last):

**CN[C@H]1N[C@]2(SC)C[C@H](S(C)(=O)=O)[C@@H](C)[C@]2(C#N)O1**

{"bond": "C1-N2", "length_angstrom": 1.459}
{"bond": "N2-C3", "length_angstrom": 1.416}
{"bond": "C3-N4", "length_angstrom": 1.456}
{"bond": "N4-C5", "length_angstrom": 1.451}
{"bond": "C5-S6", "length_angstrom": 1.804}
{"bond": "S6-C7", "length_angstrom": 1.805}
{"bond": "C5-C8", "length_angstrom": 1.533}
{"bond": "C8-C9", "length_angstrom": 1.524}
{"bond": "C9-S10", "length_angstrom": 1.781}
{"bond": "S10-C11", "length_angstrom": 1.767}
{"bond": "S10=O12", "length_angstrom": 1.434}
{"bond": "S10=O13", "length_angstrom": 1.435}
{"bond": "C9-C14", "length_angstrom": 1.551}
{"bond": "C14-C15", "length_angstrom": 1.521}
{"bond": "C14-C16", "length_angstrom": 1.541}
{"bond": "C16-C17", "length_angstrom": 1.476}
{"bond": "C17#N18", "length_angstrom": 1.157}
{"bond": "C16-O19", "length_angstrom": 1.411}
{"bond": "O19-C3", "length_angstrom": 1.461}
{"bond": "C16-C5", "length_angstrom": 1.553}

{"angle": "C1-N2-C3", "value_degrees": 113.8}
{"angle": "N2-C3-N4", "value_degrees": 110.6}
{"angle": "N2-C3-O19", "value_degrees": 114.9}
{"angle": "N4-C3-O19", "value_degrees": 105.9}
{"angle": "C3-N4-C5", "value_degrees": 107.2}
{"angle": "N4-C5-S6", "value_degrees": 112.7}
{"angle": "N4-C5-C8", "value_degrees": 112.8}
{"angle": "N4-C5-C16", "value_degrees": 104.2}
{"angle": "S6-C5-C8", "value_degrees": 113.6}
{"angle": "S6-C5-C16", "value_degrees": 111.7}
{"angle": "C8-C5-C16", "value_degrees": 100.9}
{"angle": "C5-S6-C7", "value_degrees": 100.2}
{"angle": "C5-C8-C9", "value_degrees": 103.8}
{"angle": "C8-C9-S10", "value_degrees": 113.6}

**O=Cc1cccc(C(=O)OCC2CC2)c1**

{"bond": "O1=C2", "length_angstrom": 1.210}
{"bond": "C2-C3", "length_angstrom": 1.479}
{"bond": "C3:C4", "length_angstrom": 1.397}
{"bond": "C4:C5", "length_angstrom": 1.386}
{"bond": "C5:C6", "length_angstrom": 1.394}
{"bond": "C6:C7", "length_angstrom": 1.393}
{"bond": "C7-C8", "length_angstrom": 1.489}
{"bond": "C8=O9", "length_angstrom": 1.207}
{"bond": "C8-O10", "length_angstrom": 1.340}
{"bond": "O10-C11", "length_angstrom": 1.445}
{"bond": "C11-C12", "length_angstrom": 1.493}
{"bond": "C12-C13", "length_angstrom": 1.503}
{"bond": "C13-C14", "length_angstrom": 1.502}
{"bond": "C7:C15", "length_angstrom": 1.393}
{"bond": "C15:C3", "length_angstrom": 1.389}
{"bond": "C14-C12", "length_angstrom": 1.504}

{"angle": "O1-C2-C3", "value_degrees": 124.1}
{"angle": "C2-C3-C4", "value_degrees": 120.4}
{"angle": "C2-C3-C15", "value_degrees": 119.4}
{"angle": "C4-C3-C15", "value_degrees": 120.2}
{"angle": "C3-C4-C5", "value_degrees": 119.8}
{"angle": "C4-C5-C6", "value_degrees": 120.1}
{"angle": "C5-C6-C7", "value_degrees": 120.1}
{"angle": "C6-C7-C8", "value_degrees": 122.3}
{"angle": "C6-C7-C15", "value_degrees": 119.8}
{"angle": "C8-C7-C15", "value_degrees": 117.9}
{"angle": "C7-C8-O9", "value_degrees": 123.4}
{"angle": "C7-C8-O10", "value_degrees": 112.1}
{"angle": "O9-C8-O10", "value_degrees": 124.5}
{"angle": "C8-O10-C11", "value_degrees": 116.4}